Computed proton affinities (gas phase, 298.15 K, ±2 kJ/mol)

Oc1nc(Br)c[nH]1

| ion formed | atom | proton affinity (kJ/mol) |
| --- | --- | --- |
| Oc1[nH]cc(Br)[nH+]1 | N | 903.2 |
| [OH2+]c1nc(Br)c[nH]1 | O | 669.2 |

CN(CCc1ccccc1)C(=O)CC=O

| ion formed | atom | proton affinity (kJ/mol) |
| --- | --- | --- |
| CN(CCc1ccccc1)C(=[OH+])CC=O | O | 949.8 |

CC(C)(C)C1NC1CN

| ion formed | atom | proton affinity (kJ/mol) |
| --- | --- | --- |
| CC(C)(C)C1[NH2+]C1CN | N | 978.1 |
| CC(C)(C)C1NC1C[NH3+] | N | 952.0 |

c1cc2cnnnc2o1

| ion formed | atom | proton affinity (kJ/mol) |
| --- | --- | --- |
| c1cc2cn[nH+]nc2o1 | N | 903.9 |
| c1cc2c[nH+]nnc2o1 | N | 889.0 |
| c1cc2cnn[nH+]c2o1 | N | 863.7 |

C#CCOC(=O)NCC#N

| ion formed | atom | proton affinity (kJ/mol) |
| --- | --- | --- |
| C#CCOC(=[OH+])NCC#N | O | 822.1 |
| C#CC[OH+]C(=O)NCC#N | O | 713.8 |

O=C(O)c1cc[nH]c(=O)c1

| ion formed | atom | proton affinity (kJ/mol) |
| --- | --- | --- |
| O=c1cc(C(O)=[OH+])cc[nH]1 | O | 784.7 |

CC(=O)CC(=O)OCC(C)C

| ion formed | atom | proton affinity (kJ/mol) |
| --- | --- | --- |
| CC(=O)CC(=[OH+])OCC(C)C | O | 889.7 |

Brc1cnc(Cc2ccccc2)cn1

| ion formed | atom | proton affinity (kJ/mol) |
| --- | --- | --- |
| Brc1c[nH+]c(Cc2ccccc2)cn1 | N | 906.3 |
| Brc1cnc(Cc2ccccc2)c[nH+]1 | N | 888.3 |

Cc1nnncc1NS(=O)(=O)C1COC(C#CN(C)C)C1

| ion formed | atom | proton affinity (kJ/mol) |
| --- | --- | --- |
| Cc1n[nH+]ncc1NS(=O)(=O)C1COC(C#CN(C)C)C1 | N | 954.2 |
| Cc1nn[nH+]cc1NS(=O)(=O)C1COC(C#CN(C)C)C1 | N | 931.2 |
| Cc1nnncc1NS(=O)(=O)C1COC(C#C[NH+](C)C)C1 | N | 925.9 |
| Cc1nnncc1NS(=O)(=[OH+])C1COC(C#CN(C)C)C1 | O | 810.4 |

CSc1nc2ccc(Br)cc2[nH]1

| ion formed | atom | proton affinity (kJ/mol) |
| --- | --- | --- |
| CSc1[nH]c2cc(Br)ccc2[nH+]1 | N | 943.9 |
| C[SH+]c1nc2ccc(Br)cc2[nH]1 | S | 793.0 |

O=C(O)CC(Cl)C1CO1

| ion formed | atom | proton affinity (kJ/mol) |
| --- | --- | --- |
| OC(=[OH+])CC(Cl)C1CO1 | O | 853.2 |